## Calculated geometry and vibrations of CP(C)CSSCCO, C5H13OPS2 (gas phase, Å, at the energy minimum)

Harmonic vibrations (cm^-1): 46, 68, 83, 122, 139, 169, 180, 196, 200, 208, 252, 291, 322, 342, 488, 514, 525, 651, 664, 694, 733, 771, 793, 834, 836, 890, 931, 953, 967, 1035, 1102, 1109, 1182, 1192, 1235, 1315, 1319, 1333, 1399, 1434, 1444, 1450, 1464, 1467, 1476, 1480, 1506, 3010, 3027, 3028, 3032, 3048, 3082, 3091, 3114, 3116, 3118, 3128, 3139, 3673
Zero-point energy: 469 kJ/mol
Entropy at 298.15 K (vibrations below 60 cm^-1 counted as 60): 470.9 J/(mol K)
Rotational constants (GHz): 1.281, 0.740, 0.592

22
C5H13OPS2
S -2.2609 -0.2056 0.5885
H 2.9831 0.4172 -0.8325
H -2.8462 -2.4605 0.4953
C -1.0625 -2.3855 -0.6968
H 0.3702 0.4452 -1.8402
O -0.1972 -2.6551 0.3794
H 2.6821 2.0899 -0.3133
H 0.1746 -1.8127 0.6768
C 0.5404 1.8899 1.6510
H -0.4949 1.7977 1.9723
C 0.0630 1.0833 -1.0107
S -1.7569 1.0939 -0.8893
H 1.1797 1.8148 2.5301
H 0.3315 2.1155 -1.2477
H 0.6870 2.8653 1.1853
C 2.6430 1.0433 -0.0087
P 0.9571 0.5275 0.5032
C -2.3927 -1.8064 -0.2517
H 3.3247 0.8926 0.8277
H -3.0772 -1.6978 -1.0925
H -1.2490 -3.3364 -1.1970
H -0.5990 -1.7160 -1.4294